**Geometry and vibrations, computed (gas phase, Å, at the energy minimum)**

**O=S(=O)(Nc1cnccc1/C=N\O)c1cc(CO)ncn1, C11H11N5O4S**

Frequencies (harmonic, cm-1): 28, 65, 73, 88, 99, 115, 123, 146, 159, 172, 199, 220, 261, 272, 279, 303, 312, 374, 396, 417, 438, 458, 465, 490, 513, 522, 537, 586, 600, 615, 665, 681, 709, 713, 769, 782, 786, 820, 860, 872, 880, 898, 904, 920, 956, 967, 988, 1002, 1006, 1016, 1074, 1081, 1122, 1164, 1195, 1211, 1222, 1236, 1250, 1265, 1272, 1328, 1334, 1342, 1354, 1369, 1372, 1443, 1449, 1453, 1463, 1491, 1506, 1525, 1592, 1596, 1622, 1639, 1687, 3034, 3129, 3171, 3184, 3193, 3204, 3222, 3226, 3576, 3634, 3752
Zero-point energy: 6.354 eV
Entropy at 298.15 K (vibrations below 60 cm^-1 counted as 60): 568.8 J/(mol K)
Rotational constants (GHz): 0.404, 0.300, 0.209

32
O=S(=O)(Nc1cnccc1/C=N\O)c1cc(CO)ncn1
O 1.4907 0.5126 3.5464
C 0.7964 0.6143 -1.6735
O -2.7707 -2.5205 -1.4266
H 0.9107 3.8480 -2.6624
C -1.1683 -0.3668 1.2888
C 1.2857 1.9121 -1.8218
N -1.0457 -0.9605 -2.2145
C 0.0919 0.5429 3.3122
H 1.7107 -0.4131 3.7100
C 1.5343 -0.4148 -0.9165
N -0.6355 2.5674 -3.1070
H 2.2249 2.1922 -1.3712
H -1.6882 0.5623 1.1107
C -1.2821 -1.4360 0.4193
H -2.0521 1.1003 -3.4332
O 1.8874 0.9674 0.7910
S -2.2080 -1.2613 -1.0983
H 2.1143 0.8365 1.7263
H -0.4907 -1.7791 -2.4206
N -0.6434 -2.5923 0.5747
H 0.6276 -3.6171 1.8258
C -0.2897 -0.5517 2.3512
N 2.0591 -0.2973 0.2466
H -0.1466 1.5170 2.8932
O -2.9795 -0.0724 -0.9685
C 0.1188 -2.6777 1.6602
H 1.6483 -1.4066 -1.3363
N 0.3368 -1.7110 2.5506
H -0.4592 0.4186 4.2480
C -0.4246 0.3212 -2.2871
C -1.0975 1.3278 -2.9783
C 0.5444 2.8376 -2.5392

**O=S(=O)(Nc1cnccn1)c1cccc(Sc2cnnc(Br)c2)c1, C14H10BrN5O2S2**

Frequencies (harmonic, cm-1): 8, 26, 33, 36, 50, 62, 104, 114, 123, 139, 153, 186, 212, 221, 268, 283, 293, 313, 325, 357, 379, 412, 422, 426, 432, 455, 471, 509, 536, 544, 569, 610, 623, 654, 682, 685, 702, 705, 741, 774, 805, 813, 818, 854, 882, 892, 923, 929, 932, 957, 962, 1004, 1010, 1012, 1013, 1032, 1078, 1081, 1101, 1110, 1117, 1145, 1173, 1180, 1186, 1202, 1212, 1232, 1278, 1295, 1314, 1331, 1369, 1382, 1429, 1433, 1440, 1458, 1499, 1513, 1544, 1580, 1582, 1617, 1625, 1629, 3184, 3195, 3198, 3202, 3208, 3208, 3210, 3214, 3219, 3536
Zero-point energy: 6.322 eV
Entropy at 298.15 K (vibrations below 60 cm^-1 counted as 60): 631.5 J/(mol K)
Rotational constants (GHz): 0.333, 0.086, 0.077

34
O=S(=O)(Nc1cnccn1)c1cccc(Sc2cnnc(Br)c2)c1
H 1.9725 2.3043 1.8751
C 2.7544 -2.2273 0.6023
O 3.1684 2.8753 -0.1968
H 4.2651 0.6073 0.0984
H 1.6205 0.9262 -2.4314
C -0.0467 1.7205 2.3799
C -1.7860 -1.3227 -0.2979
H 2.8615 -3.1122 1.2135
S -3.1662 1.1101 -0.1181
O 1.5344 3.3870 -2.0126
N -2.7756 -3.3655 -0.7243
S 2.0216 2.5480 -0.9723
N 2.3053 1.0876 -1.7013
H 0.1462 1.6460 3.4401
C -3.9392 -2.7447 -0.7761
H -0.8487 -0.8147 -0.1255
C -1.5637 1.5261 0.5132
C -0.5586 1.9275 -0.3587
C -1.3112 1.4328 1.8837
N 3.6666 -1.2641 0.7618
H 0.9669 -2.8883 -0.4274
C -4.1353 -1.3780 -0.5924
N 1.5579 -1.0139 -1.0537
H -5.1239 -0.9457 -0.6422
C 0.7080 2.1962 0.1541
C 0.9772 2.0919 1.5129
C 2.4695 -0.0633 -0.8951
H -2.1067 1.1278 2.5488
Br -5.4353 -3.8367 -1.1147
C 1.7120 -2.1125 -0.3074
C 3.5330 -0.1815 0.0020
C -3.0042 -0.6269 -0.3375
N -1.6845 -2.6316 -0.4820
H -0.7553 2.0150 -1.4185

**O=S(=O)(Nc1cnccn1)c1cnoc1, C7H6N4O3S**

Frequencies (harmonic, cm-1): 23, 30, 43, 117, 146, 156, 218, 290, 318, 351, 382, 422, 432, 520, 556, 581, 612, 622, 650, 658, 688, 773, 846, 866, 870, 881, 903, 924, 942, 961, 989, 1002, 1029, 1083, 1154, 1166, 1182, 1205, 1210, 1270, 1276, 1325, 1370, 1390, 1442, 1459, 1485, 1518, 1589, 1610, 1628, 3189, 3206, 3220, 3261, 3281, 3561
Zero-point energy: 3.898 eV
Entropy at 298.15 K (vibrations below 60 cm^-1 counted as 60): 462.2 J/(mol K)
Rotational constants (GHz): 0.829, 0.450, 0.370

21
O=S(=O)(Nc1cnccn1)c1cnoc1
C 2.4242 0.1853 -1.8247
H -0.4345 2.1902 -0.4718
N -1.0126 -0.3522 -1.2978
C -0.7570 0.0862 2.3108
H 3.2445 -0.3856 -2.2369
C 0.4021 1.6138 -0.8365
H -1.1451 -2.9793 1.3290
C -1.2664 -0.7237 1.3484
H -0.9612 -1.2849 -1.6873
O -3.0873 -1.2255 -0.3869
S -2.1140 -0.2366 -0.0832
C -0.9232 -2.0317 1.7899
N -0.2687 -1.9974 2.9166
N 1.5991 2.1906 -0.8528
C 0.2313 0.3016 -1.2939
H 3.5851 1.9411 -1.3668
H -0.7639 1.1537 2.4422
O -0.1609 -0.6428 3.2509
N 1.2326 -0.4138 -1.7899
C 2.6112 1.4733 -1.3468
O -2.4352 1.1377 0.0874

**O=S(=O)(Nc1cnco1)c1cccc(O)c1, C9H8N2O4S**

Frequencies (harmonic, cm-1): 28, 31, 49, 99, 110, 164, 233, 247, 281, 298, 334, 366, 380, 406, 452, 469, 496, 536, 544, 604, 622, 655, 662, 695, 715, 780, 807, 841, 855, 877, 881, 919, 922, 934, 990, 998, 1013, 1094, 1113, 1117, 1142, 1177, 1201, 1204, 1221, 1274, 1291, 1328, 1347, 1353, 1406, 1454, 1481, 1528, 1550, 1641, 1652, 1667, 3189, 3198, 3212, 3221, 3284, 3290, 3576, 3837
Zero-point energy: 4.670 eV
Entropy at 298.15 K (vibrations below 60 cm^-1 counted as 60): 485.8 J/(mol K)
Rotational constants (GHz): 0.605, 0.496, 0.344

24
O=S(=O)(Nc1cnco1)c1cccc(O)c1
O -1.4885 0.3627 3.0132
O 1.0944 1.9976 -0.3135
H 0.1059 2.0507 2.0535
C 0.4862 -1.4034 1.6920
N -0.5934 1.9029 1.3391
H 1.8237 -3.3867 -0.7255
C 1.1891 -2.6502 -0.2547
H -1.9302 2.8711 -1.1358
H 2.0780 2.2488 -2.1201
C -0.6097 -1.0539 -0.4527
S -1.4591 0.5032 1.5972
O -2.6383 0.6100 0.8095
O 0.1538 -2.3380 -2.3418
C 0.2292 -2.0003 -1.0279
H 2.0468 -2.8726 1.6900
C 1.3086 -2.3544 1.0956
C -0.4617 -0.7672 0.9015
H -1.3757 -0.5534 -1.0303
H -0.5328 -1.8172 -2.7653
N -0.0088 2.6714 -2.1281
H 0.5597 -1.1695 2.7434
C 1.1237 2.3117 -1.6294
C -0.2121 2.2137 0.0423
C -0.8888 2.6229 -1.0522

**O=S(=O)(Nc1cnn[nH]1)[C@H]1C[C@H]1OC(F)(F)F, C6H7F3N4O3S**

Frequencies (harmonic, cm-1): 20, 32, 46, 47, 75, 122, 140, 166, 214, 240, 294, 313, 353, 366, 422, 436, 460, 494, 545, 567, 603, 613, 635, 637, 687, 705, 726, 737, 790, 820, 826, 852, 895, 918, 988, 1004, 1044, 1072, 1077, 1079, 1085, 1126, 1134, 1172, 1197, 1223, 1237, 1241, 1264, 1310, 1311, 1341, 1363, 1394, 1416, 1438, 1488, 1515, 1632, 3161, 3195, 3208, 3264, 3279, 3565, 3639
Zero-point energy: 4.356 eV
Entropy at 298.15 K (vibrations below 60 cm^-1 counted as 60): 518.9 J/(mol K)
Rotational constants (GHz): 0.699, 0.299, 0.245

24
O=S(=O)(Nc1cnn[nH]1)[C@H]1C[C@H]1OC(F)(F)F
H -1.8995 2.6322 -1.6273
H 0.2920 -0.5739 2.1675
N 0.0093 0.6604 -1.5943
F 3.1117 -2.0540 -0.0185
O 1.1848 -1.1790 0.3784
H -1.7909 0.1907 1.0290
H -0.9969 -2.7338 0.3420
O -2.4321 0.3381 -1.5202
H -1.6622 -2.1904 1.9685
S -1.2292 -0.3671 -1.2245
C 0.0067 1.9380 -1.0217
N -0.7603 3.9653 -0.5527
N -1.0130 2.8051 -1.1822
C 0.9265 2.6260 -0.2727
O -0.8993 -1.6038 -1.8401
H 1.8960 2.3187 0.0737
C 2.0788 -2.1028 0.7982
H 0.9009 0.1853 -1.5393
F 2.4986 -1.8561 2.0393
C -1.0912 -1.9559 1.0844
F 1.5816 -3.3350 0.7883
C 0.0575 -1.0191 1.2123
C -1.1901 -0.5539 0.5298
N 0.4203 3.8649 -0.0178

**O=S(=O)(Nc1cnn[nH]1)c1ccncc1, C7H7N5O2S**

Frequencies (harmonic, cm-1): 31, 40, 49, 114, 136, 185, 249, 291, 313, 334, 378, 389, 428, 480, 524, 571, 606, 622, 670, 682, 725, 738, 746, 783, 828, 830, 887, 888, 987, 988, 1004, 1009, 1074, 1079, 1088, 1101, 1127, 1131, 1210, 1239, 1240, 1252, 1302, 1350, 1360, 1393, 1434, 1439, 1504, 1515, 1609, 1621, 1630, 3186, 3189, 3216, 3219, 3279, 3589, 3639
Zero-point energy: 4.248 eV
Entropy at 298.15 K (vibrations below 60 cm^-1 counted as 60): 463.3 J/(mol K)
Rotational constants (GHz): 0.835, 0.477, 0.360

22
O=S(=O)(Nc1cnn[nH]1)c1ccncc1
H -1.1445 -2.8647 -0.1188
C -1.0965 -1.1617 1.3011
H -2.1526 0.3614 2.3256
C -0.0180 1.2361 -2.3368
H 3.0493 0.2438 -0.3168
N 1.1203 0.9839 -2.9864
C 2.1650 0.5162 -0.8733
O -0.1139 1.5160 2.0048
C 2.1838 0.6369 -2.2583
C -0.1530 1.1565 -0.9547
N 0.2024 -0.9058 1.7515
H 3.0967 0.4493 -2.8073
H 0.8676 -1.6522 1.6100
N -2.1594 -0.4504 1.7298
O 2.1767 0.5142 2.0546
H -1.0899 1.3892 -0.4707
N -2.9768 -1.8918 0.3936
N -3.2923 -0.8876 1.1580
H -0.8638 1.5197 -2.9482
C 0.9679 0.7845 -0.2244
S 0.8614 0.5948 1.5239
C -1.6305 -2.0883 0.4427